**Calculated isomers (gas phase, 298.15 K)**

C12H12N2O (±1 kJ/mol):

| isomer | ΔH relative to the lowest isomer listed (kJ/mol) |
| --- | --- |
| C/N=C(\Cc1ccc(C#N)cc1)C(C)=O | 0 |
| C/N=C(/Cc1ccc(C#N)cc1)C(C)=O | 16 |

C10H11NO (±0.9 kJ/mol):

| isomer | ΔH relative to the lowest isomer listed (kJ/mol) |
| --- | --- |
| Nc1ccc(/C=C/[C@@H]2CO2)cc1 | 0 |
| Nc1ccc(/C=C\[C@@H]2CO2)cc1 | 7 |

C15H27N3O2 (±1.3 kJ/mol):

| isomer | ΔH relative to the lowest isomer listed (kJ/mol) |
| --- | --- |
| CCO[C@@H]1CCC[C@H](Nc2c[nH]nc2CCO)C[C@@H]1C | 0 |
| CCO[C@@H]1CCC[C@@H](Nc2c[nH]nc2CCO)C[C@H]1C | 4 |
| CCO[C@@H]1CCC[C@H](Nc2c[nH]nc2CCO)C[C@H]1C | 5 |
| CCO[C@@H]1CCC[C@@H](Nc2c[nH]nc2CCO)C[C@@H]1C | 9 |

C6H12N2O (±0.8 kJ/mol):

| isomer | ΔH relative to the lowest isomer listed (kJ/mol) |
| --- | --- |
| CC(=O)[C@@H]1N[C@H]1N(C)C | 0 |
| CC(=O)[C@@H]1N[C@@H]1N(C)C | 11 |

C6H6N2O2S (±2 kJ/mol):

| isomer | ΔH relative to the lowest isomer listed (kJ/mol) |
| --- | --- |
| CSc1cnc(C(=O)O)cn1 | 0 |
| CC(=O)Oc1cnc(S)cn1 | 34 |
| COC(=O)c1cnc(S)cn1 | 51 |
| CSc1ncccc1[N+](=O)[O-] | 306 |
| CSc1cccnc1[N+](=O)[O-] | 326 |

C5H10N2O3 (±0.8 kJ/mol):

| isomer | ΔH relative to the lowest isomer listed (kJ/mol) |
| --- | --- |
| NC[C@@H]1C[C@@H]([N+](=O)[O-])CO1 | 0 |
| NC[C@@H]1C[C@H]([N+](=O)[O-])CO1 | 1 |

C11H10OS (±1 kJ/mol):

| isomer | ΔH relative to the lowest isomer listed (kJ/mol) |
| --- | --- |
| C(=C\c1ccco1)/Cc1cccs1 | 0 |
| C(=C/c1ccco1)/Cc1cccs1 | 6 |

C3H6BrF (±1 kJ/mol):

| isomer | ΔH relative to the lowest isomer listed (kJ/mol) |
| --- | --- |
| C[C@@H](F)CBr | 0 |
| C[C@@H](Br)CF | 7 |
| CC[C@@H](F)Br | 7 |
| FCCCBr | 13 |